Calculated enthalpies of homolysis (gas phase, 298.15 K, some bonds left out, from a machine-learned potential, ±0.02 eV)

C=CC1CCCC(C=O)O1

bond  radicals formed                           enthalpy of homolysis (eV)
C-H   [CH]=CC1CCCC(C=O)O1 + hydrogen atom, [H]  4.850
C-H   C=[C]C1CCCC(C=O)O1 + hydrogen atom, [H]   4.758
C-H   C=CC1[CH]CCC(C=O)O1 + hydrogen atom, [H]  4.382
C-H   C=CC1CC[CH]C(C=O)O1 + hydrogen atom, [H]  4.359
C-H   C=CC1C[CH]CC(C=O)O1 + hydrogen atom, [H]  4.307
C-C   vinyl radical, [CH]=C + O=CC1CCC[CH]O1    4.269
C-H   C=CC1CCCC([C]=O)O1 + hydrogen atom, [H]   3.920
C-H   C=C[C]1CCCC(C=O)O1 + hydrogen atom, [H]   3.561
C-C   C=CC1CCC[CH]O1 + formyl radical, [CH]=O   3.473

C=CC1CCCC(CN)O1

bond  radicals formed                            enthalpy of homolysis (eV)
C-H   [CH]=CC1CCCC(CN)O1 + hydrogen atom, [H]    4.845
C-H   C=[C]C1CCCC(CN)O1 + hydrogen atom, [H]     4.750
C-H   C=CC1CC[CH]C(CN)O1 + hydrogen atom, [H]    4.363
N-H   C=CC1CCCC(C[NH])O1 + hydrogen atom, [H]    4.355
C-H   C=CC1C[CH]CC(CN)O1 + hydrogen atom, [H]    4.295
C-C   vinyl radical, [CH]=C + NCC1CCC[CH]O1      4.262
C-H   C=CC1CCC[C](CN)O1 + hydrogen atom, [H]     4.154
C-H   C=CC1CCCC([CH]N)O1 + hydrogen atom, [H]    3.994
C-N   [CH2]C1CCCC(C=C)O1 + amino radical, [NH2]  3.794
C-H   C=C[C]1CCCC(CN)O1 + hydrogen atom, [H]     3.576
C-C   C=CC1CCC[CH]O1 + [CH2]N                    3.559

C=CC1CCCC(CO)O1

bond  radicals formed                              enthalpy of homolysis (eV)
C-H   [CH]=CC1CCCC(CO)O1 + hydrogen atom, [H]      4.828
C-H   C=[C]C1CCCC(CO)O1 + hydrogen atom, [H]       4.752
O-H   C=CC1CCCC(C[O])O1 + hydrogen atom, [H]       4.627
C-H   C=CC1[CH]CCC(CO)O1 + hydrogen atom, [H]      4.376
C-H   C=CC1CC[CH]C(CO)O1 + hydrogen atom, [H]      4.368
C-H   C=CC1C[CH]CC(CO)O1 + hydrogen atom, [H]      4.300
C-C   vinyl radical, [CH]=C + OCC1CCC[CH]O1        4.272
C-O   [CH2]C1CCCC(C=C)O1 + hydroxyl radical, [OH]  4.192
C-H   C=CC1CCC[C](CO)O1 + hydrogen atom, [H]       4.185
C-H   C=CC1CCCC([CH]O)O1 + hydrogen atom, [H]      4.135
C-C   C=CC1CCC[CH]O1 + [CH2]O                      3.771
C-H   C=C[C]1CCCC(CO)O1 + hydrogen atom, [H]       3.559

C=CC1CCCC(Cc2ccccc2)O1

bond  radicals formed                                  enthalpy of homolysis (eV)
C-H   C=CC1CCCC(Cc2cc[c]cc2)O1 + hydrogen atom, [H]    4.894
C-H   C=CC1CCCC(Cc2[c]cccc2)O1 + hydrogen atom, [H]    4.882
C-H   C=CC1CCCC(Cc2c[c]ccc2)O1 + hydrogen atom, [H]    4.877
C-H   [CH]=CC1CCCC(Cc2ccccc2)O1 + hydrogen atom, [H]   4.843
C-H   C=[C]C1CCCC(Cc2ccccc2)O1 + hydrogen atom, [H]    4.749
C-C   [CH2]C1CCCC(C=C)O1 + phenyl radical, [c]1ccccc1  4.520
C-H   C=CC1[CH]CCC(Cc2ccccc2)O1 + hydrogen atom, [H]   4.378
C-H   C=CC1CC[CH]C(Cc2ccccc2)O1 + hydrogen atom, [H]   4.364
C-H   C=CC1C[CH]CC(Cc2ccccc2)O1 + hydrogen atom, [H]   4.296
C-C   vinyl radical, [CH]=C + [CH]1CCCC(Cc2ccccc2)O1   4.258
C-H   C=CC1CCC[C](Cc2ccccc2)O1 + hydrogen atom, [H]    4.135
C-H   C=CC1CCCC([CH]c2ccccc2)O1 + hydrogen atom, [H]   3.938
C-H   C=C[C]1CCCC(Cc2ccccc2)O1 + hydrogen atom, [H]    3.534
C-C   C=CC1CCC[CH]O1 + benzyl radical, [CH2]c1ccccc1   3.334

C=CC1CCCC(F)O1

bond  radicals formed                         enthalpy of homolysis (eV)
C-F   C=CC1CCC[CH]O1 + fluorine atom, [F]     5.135
C-H   [CH]=CC1CCCC(F)O1 + hydrogen atom, [H]  4.834
C-H   C=[C]C1CCCC(F)O1 + hydrogen atom, [H]   4.755
C-H   C=CC1[CH]CCC(F)O1 + hydrogen atom, [H]  4.375
C-H   C=CC1C[CH]CC(F)O1 + hydrogen atom, [H]  4.326
C-C   vinyl radical, [CH]=C + FC1CCC[CH]O1    4.308
C-H   C=CC1CCC[C](F)O1 + hydrogen atom, [H]   4.282
C-H   C=C[C]1CCCC(F)O1 + hydrogen atom, [H]   3.579

C=CC1CCCC(N(C)C)O1

bond  radicals formed                              enthalpy of homolysis (eV)
C-H   [CH]=CC1CCCC(N(C)C)O1 + hydrogen atom, [H]   4.847
C-H   C=[C]C1CCCC(N(C)C)O1 + hydrogen atom, [H]    4.746
C-H   C=CC1[CH]CCC(N(C)C)O1 + hydrogen atom, [H]   4.381
C-H   C=CC1CC[CH]C(N(C)C)O1 + hydrogen atom, [H]   4.326
C-H   C=CC1C[CH]CC(N(C)C)O1 + hydrogen atom, [H]   4.298
C-C   vinyl radical, [CH]=C + CN(C)C1CCC[CH]O1     4.249
C-H   [CH2]N(C)C1CCCC(C=C)O1 + hydrogen atom, [H]  4.063
C-H   C=CC1CCC[C](N(C)C)O1 + hydrogen atom, [H]    4.040
C-N   C=CC1CCC[CH]O1 + C[N]C                       3.529
C-H   C=C[C]1CCCC(N(C)C)O1 + hydrogen atom, [H]    3.519
C-N   C=CC1CCCC([N]C)O1 + methyl radical, [CH3]    3.469